Heats of reaction, calculated (isolated molecules, 298.15 K, ±3 kJ/mol):

reaction	type	reaction enthalpy (kJ/mol)	ΔG (kJ/mol)
C[Si](C)(C)CNC(=O)C(N)[SiH3] + methane (C) = CC(N)[SiH3] + C[Si](C)(C)CNC=O	exchange of groups with methane	52.8	41.0
C[Si](C)(C)CNC(=O)C(N)[SiH3] + chlorine (ClCl) = C[Si](C)(CCl)CNC(=O)C(N)[SiH3] + hydrogen chloride (Cl)	chlorination of a saturated carbon	-108.0	-105.1
C[Si](C)(C)CNC(=O)C(N)[SiH3] + water (O) = C[Si](C)(C)CN + NC([SiH3])C(=O)O	hydrolysis of the C(=O)-N bond	40.2	30.2
C[Si](C)(C)CNC(=O)C(N)[SiH3] + chlorine (ClCl) = C[Si](C)(C)CNC(=O)C(N)([SiH3])Cl + hydrogen chloride (Cl)	chlorination of a saturated carbon	-125.0	-120.3
COC(=O)CC(=S)C1CCC1 + hydrogen ([H][H]) = CCC(C)C(=S)CC(=O)OC	opening of the four-membered ring with hydrogen	-143.5	-113.2
COC(=O)CC(=S)C1CCC1 + methane (C) = methylcyclobutane (CC1CCC1) + COC(=O)CC=S	exchange of groups with methane	36.4	24.8
COC(=O)CC(=S)C1CCC1 + chlorine (ClCl) = COC(=O)CC(=S)C1CCC1Cl + hydrogen chloride (Cl)	chlorination of a saturated carbon	-139.0	-134.1
COC(=O)CC(=S)C1CCC1 + chlorine (ClCl) = COC(=O)CC(=S)C1CC(Cl)C1 + hydrogen chloride (Cl)	chlorination of a saturated carbon	-129.8	-127.0
O=CCCCC[N+](=O)[O-] + methanol (CO) = COC(O)CCCC[N+](=O)[O-]	addition of methanol to the carbonyl group	-47.7	4.9
O=CCCCC[N+](=O)[O-] + methane (C) = acetaldehyde (CC=O) + CCCC[N+](=O)[O-]	exchange of groups with methane	11.9	1.4
O=CCCCC[N+](=O)[O-] + hydrogen ([H][H]) = O=[N+]([O-])CCCCCO	hydrogenation of the C=O bond	-67.7	-30.3
O=CCCCC[N+](=O)[O-] + chlorine (ClCl) = O=CC(Cl)CCC[N+](=O)[O-] + hydrogen chloride (Cl)	chlorination of a saturated carbon	-116.4	-112.8
CC(C)(C)CCc1cccc(N)c1 + chlorine (ClCl) = CC(C)(C)CCc1cc(N)ccc1Cl + hydrogen chloride (Cl)	chlorination of the aromatic ring	-125.9	-122.3
CC(C)(C)CCc1cccc(N)c1 + chlorine (ClCl) = CC(C)(CCl)CCc1cccc(N)c1 + hydrogen chloride (Cl)	chlorination of a saturated carbon	-120.7	-114.0
CC(C)(C)CCc1cccc(N)c1 + nitric acid (O[N+](=O)[O-]) = CC(C)(C)CCc1cccc(N)c1[N+](=O)[O-] + water (O)	nitration of the aromatic ring with nitric acid	-125.0	-115.4
CC(C)(C)CCc1cccc(N)c1 + chlorine (ClCl) = CC(C)(C)C(Cl)Cc1cccc(N)c1 + hydrogen chloride (Cl)	chlorination of a saturated carbon	-129.1	-124.9
NC1CCCC(CO)N1 + chlorine (ClCl) = NC1(Cl)CCCC(CO)N1 + hydrogen chloride (Cl)	chlorination of a saturated carbon	-159.7	-157.4
NC1CCCC(CO)N1 + chlorine (ClCl) = NC1CCCC(C(O)Cl)N1 + hydrogen chloride (Cl)	chlorination of a saturated carbon	-149.2	-145.6
NC1CCCC(CO)N1 + methane (C) = CC1CCCC(N)N1 + methanol (CO)	exchange of groups with methane	28.1	18.6
NC1CCCC(CO)N1 = NC1CCCC(C=O)N1 + hydrogen ([H][H])	loss of hydrogen from the alcohol	81.7	44.2